## Calculated heats of reaction (isolated molecules, 298.15 K, machine-learned potential, ±2 kJ/mol)

reaction: type | heat of reaction (kJ/mol)
C#CCC1CS1 + hydrogen peroxide, OO -> C#CCC1CS1=O + water, O: oxidation of the sulfur atom with hydrogen peroxide | -205.9
C#CCC1CS1 + chlorine, ClCl -> C#CCC1(Cl)CS1 + hydrogen chloride, Cl: chlorination of a saturated carbon | -113.3
C#CCC1CS1 + chlorine, ClCl -> C#CCC1SC1Cl + hydrogen chloride, Cl: chlorination of a saturated carbon | -112.3
C#CCC1CS1 + hydrogen, [H][H] -> C=CCC1CS1: hydrogenation of the C#C bond to C=C | -170.6